Effects of one substituent, computed (gas phase)

Length of the C=O bond:

substituent,molecule,length of the C=O bond (Å)
fluoro,CS(=O)(=O)COC(=O)CF,1.197
acetamido,CC(=O)NCC(=O)OCS(C)(=O)=O,1.198
mercapto,CS(=O)(=O)COC(=O)CS,1.200
vinyl,C=CCC(=O)OCS(C)(=O)=O,1.201
benzyl,CS(=O)(=O)COC(=O)CCc1ccccc1,1.201
difluoromethyl,CS(=O)(=O)COC(=O)CC(F)F,1.203
methyl,CCC(=O)OCS(C)(=O)=O,1.203
isopropyl,CC(C)CC(=O)OCS(C)(=O)=O,1.204

Length of the C=S bond:

substituent,molecule,length of the C=S bond (Å)
amino,NCC([SiH3])=S,1.625
4-cyanophenyl,N#Cc1ccc(CC([SiH3])=S)cc1,1.625
isopropenyl,C=C(C)CC([SiH3])=S,1.625
H,CC([SiH3])=S,1.626
methoxymethyl,COCCC([SiH3])=S,1.627
propargyl,C#CCCC([SiH3])=S,1.627

substituent,molecule,length of the C=S bond (Å)
cyanomethyl,CC(=O)NCC(=S)OCCC#N,1.624
difluoromethyl,CC(=O)NCC(=S)OCC(F)F,1.627
propargyl,C#CCCOC(=S)CNC(C)=O,1.627
H,COC(=S)CNC(C)=O,1.631
methoxy,COCOC(=S)CNC(C)=O,1.631
allyl,C=CCCOC(=S)CNC(C)=O,1.631
isopropenyl,C=C(C)COC(=S)CNC(C)=O,1.632
4-methylphenyl,CC(=O)NCC(=S)OCc1ccc(C)cc1,1.633